Calculated conformers (isolated molecules, atoms numbered as in the SMILES, hydrogens last, from a machine-learned potential, ±0.1 kcal/mol):

**CC[C@H]1C[C@](SC)(S(N)(=O)=O)C[C@@H]2CCCC[C@@H]2[C@H]1CO**

| conformer | shape | ΔE (kcal/mol) |
| --- | --- | --- |
| 1 | C1-C2-C3-C4 74°; C4-C5-S6-C7 -39°; C4-C5-S8-N9 179°; C5-S8-N9-H33 -92°; C18-C19-C20-O21 -71°; C12 on C13 axial; C19 on C18 equatorial | 0.00 |
| 2 | C1-C2-C3-C4 59°; C4-C5-S6-C7 168°; C4-C5-S8-N9 59°; C5-S8-N9-H33 56°; C18-C19-C20-O21 -67°; C12 on C13 axial; C19 on C18 equatorial | 4.23 |
| 3 | C1-C2-C3-C4 74°; C4-C5-S6-C7 -171°; C4-C5-S8-N9 -172°; C5-S8-N9-H33 -120°; C18-C19-C20-O21 56°; C12 on C13 axial; C19 on C18 equatorial | 5.18 |
| 4 | C1-C2-C3-C4 94°; C4-C5-S6-C7 -35°; C4-C5-S8-N9 180°; C5-S8-N9-H33 -95°; C18-C19-C20-O21 -53°; C12 on C13 axial; C19 on C18 equatorial | 5.34 |
| 5 | C1-C2-C3-C4 73°; C4-C5-S6-C7 88°; C4-C5-S8-N9 178°; C5-S8-N9-H33 72°; C18-C19-C20-O21 -178°; C12 on C13 axial; C19 on C18 equatorial | 6.82 |

**CC[C@H]1C[C@H](SC[N+](=O)[O-])CCCN1C=O**

| conformer | shape | ΔE (kcal/mol) |
| --- | --- | --- |
| 1 | C1-C2-C3-C4 -179°; C4-C5-S6-C7 173°; C5-S6-C7-N8 -71°; S6-C7-N8-O9 -94°; C13-N14-C15-O16 0° | 0.00 |
| 2 | C1-C2-C3-C4 176°; C4-C5-S6-C7 168°; C5-S6-C7-N8 -67°; S6-C7-N8-O9 90°; C13-N14-C15-O16 167° | 0.25 |
| 3 | C1-C2-C3-C4 177°; C4-C5-S6-C7 -59°; C5-S6-C7-N8 -67°; S6-C7-N8-O9 113°; C13-N14-C15-O16 165° | 1.05 |
| 4 | C1-C2-C3-C4 174°; C4-C5-S6-C7 52°; C5-S6-C7-N8 68°; S6-C7-N8-O9 -84°; C13-N14-C15-O16 -6° | 1.12 |
| 5 | C1-C2-C3-C4 57°; C4-C5-S6-C7 139°; C5-S6-C7-N8 68°; S6-C7-N8-O9 82°; C13-N14-C15-O16 -175° | 1.54 |

**CC[C@H]1C[C@@H](SC[N+](=O)[O-])CCCN1C=O**

| conformer | shape | ΔE (kcal/mol) |
| --- | --- | --- |
| 1 | C1-C2-C3-C4 58°; C4-C5-S6-C7 -168°; C5-S6-C7-N8 75°; S6-C7-N8-O9 95°; C13-N14-C15-O16 2° | 0.00 |
| 2 | C1-C2-C3-C4 58°; C4-C5-S6-C7 77°; C5-S6-C7-N8 -67°; S6-C7-N8-O9 115°; C13-N14-C15-O16 2° | 0.29 |
| 3 | C1-C2-C3-C4 174°; C4-C5-S6-C7 -146°; C5-S6-C7-N8 -69°; S6-C7-N8-O9 99°; C13-N14-C15-O16 -175° | 0.53 |
| 4 | C1-C2-C3-C4 173°; C4-C5-S6-C7 -71°; C5-S6-C7-N8 -79°; S6-C7-N8-O9 -157°; C13-N14-C15-O16 -176° | 0.80 |
| 5 | C1-C2-C3-C4 -175°; C4-C5-S6-C7 -169°; C5-S6-C7-N8 68°; S6-C7-N8-O9 -86°; C13-N14-C15-O16 171° | 1.36 |